## Conformers (computed, gas phase, atoms numbered as in the SMILES, hydrogens last, ±0.004 eV)

### O=C(O)CCCCCCc1ccccc1

{"conformer": "1", "shape": "O1-C2-O3-H16 -1°; O1-C2-C4-C5 -14°; C2-C4-C5-C6 -69°; C4-C5-C6-C7 179°; C5-C6-C7-C8 -58°", "energy_above_the_lowest_ev": 0.000}
{"conformer": "2", "shape": "O1-C2-O3-H16 -1°; O1-C2-C4-C5 -13°; C2-C4-C5-C6 -70°; C4-C5-C6-C7 -179°; C5-C6-C7-C8 -174°", "energy_above_the_lowest_ev": 0.028}
{"conformer": "3", "shape": "O1-C2-O3-H16 0°; O1-C2-C4-C5 -116°; C2-C4-C5-C6 65°; C4-C5-C6-C7 73°; C5-C6-C7-C8 177°", "energy_above_the_lowest_ev": 0.032}
{"conformer": "4", "shape": "O1-C2-O3-H16 0°; O1-C2-C4-C5 1°; C2-C4-C5-C6 -179°; C4-C5-C6-C7 -180°; C5-C6-C7-C8 -174°", "energy_above_the_lowest_ev": 0.040}
{"conformer": "5", "shape": "O1-C2-O3-H16 -1°; O1-C2-C4-C5 -17°; C2-C4-C5-C6 -66°; C4-C5-C6-C7 -61°; C5-C6-C7-C8 -174°", "energy_above_the_lowest_ev": 0.044}

### CC(C)(C)c1cc(S)cc(C2CC2)n1

{"conformer": "1", "shape": "C1-C2-C5-C6 0°; C6-C7-S8-H25 -179°; C9-C10-C11-C12 -145°", "energy_above_the_lowest_ev": 0.000}
{"conformer": "2", "shape": "C1-C2-C5-C6 -1°; C6-C7-S8-H25 1°; C9-C10-C11-C12 36°", "energy_above_the_lowest_ev": 0.082}
{"conformer": "3", "shape": "C1-C2-C5-C6 178°; C6-C7-S8-H25 0°; C9-C10-C11-C12 34°", "energy_above_the_lowest_ev": 0.129}

### Nc1ccc(NC(=O)NC(F)(F)F)cc1

{"conformer": "1", "shape": "H16-N1-C2-C3 157°; C4-C5-N6-C7 -170°; C5-N6-C7-O8 2°; N6-C7-N9-C10 35°; C7-N9-C10-F11 171°", "energy_above_the_lowest_ev": 0.000}
{"conformer": "2", "shape": "H16-N1-C2-C3 -26°; C4-C5-N6-C7 72°; C5-N6-C7-O8 178°; N6-C7-N9-C10 171°; C7-N9-C10-F11 -175°", "energy_above_the_lowest_ev": 0.040}
{"conformer": "3", "shape": "H16-N1-C2-C3 156°; C4-C5-N6-C7 -165°; C5-N6-C7-O8 -1°; N6-C7-N9-C10 172°; C7-N9-C10-F11 65°", "energy_above_the_lowest_ev": 0.104}
{"conformer": "4", "shape": "H16-N1-C2-C3 -157°; C4-C5-N6-C7 125°; C5-N6-C7-O8 155°; N6-C7-N9-C10 -43°; C7-N9-C10-F11 -141°", "energy_above_the_lowest_ev": 0.182}
{"conformer": "5", "shape": "H16-N1-C2-C3 -157°; C4-C5-N6-C7 -54°; C5-N6-C7-O8 155°; N6-C7-N9-C10 -43°; C7-N9-C10-F11 101°", "energy_above_the_lowest_ev": 0.189}

### CO[C@@H](N)CC(N)=O

{"conformer": "1", "shape": "C1-O2-C3-N4 160°; O2-C3-N4-H13 -59°; O2-C3-C5-C6 165°; C3-C5-C6-N7 43°; C5-C6-N7-H17 -5°; hydrogen bond N7-H···N4 2.11 Å", "energy_above_the_lowest_ev": 0.000}
{"conformer": "2", "shape": "C1-O2-C3-N4 66°; O2-C3-N4-H13 57°; O2-C3-C5-C6 -72°; C3-C5-C6-N7 35°; C5-C6-N7-H17 170°; hydrogen bond N7-H···O2 2.06 Å", "energy_above_the_lowest_ev": 0.015}
{"conformer": "3", "shape": "C1-O2-C3-N4 160°; O2-C3-N4-H13 65°; O2-C3-C5-C6 -65°; C3-C5-C6-N7 31°; C5-C6-N7-H17 173°; hydrogen bond N7-H···O2 2.03 Å", "energy_above_the_lowest_ev": 0.038}
{"conformer": "4", "shape": "C1-O2-C3-N4 65°; O2-C3-N4-H13 -171°; O2-C3-C5-C6 175°; C3-C5-C6-N7 172°; C5-C6-N7-H17 6°", "energy_above_the_lowest_ev": 0.073}
{"conformer": "5", "shape": "C1-O2-C3-N4 -68°; O2-C3-N4-H13 -52°; O2-C3-C5-C6 158°; C3-C5-C6-N7 39°; C5-C6-N7-H17 -180°; hydrogen bond N7-H···N4 2.10 Å", "energy_above_the_lowest_ev": 0.074}

### CC(=O)C[C@@H]1CC[C@H](C(C)C)C1=O

{"conformer": "1", "shape": "C1-C2-C4-C5 175°; C2-C4-C5-C6 -73°; C7-C8-C9-C10 71°", "energy_above_the_lowest_ev": 0.000}
{"conformer": "2", "shape": "C1-C2-C4-C5 175°; C2-C4-C5-C6 -74°; C7-C8-C9-C10 65°", "energy_above_the_lowest_ev": 0.023}
{"conformer": "3", "shape": "C1-C2-C4-C5 164°; C2-C4-C5-C6 66°; C7-C8-C9-C10 72°", "energy_above_the_lowest_ev": 0.023}
{"conformer": "4", "shape": "C1-C2-C4-C5 178°; C2-C4-C5-C6 -73°; C7-C8-C9-C10 56°", "energy_above_the_lowest_ev": 0.051}

### O=C([C@@H]1COCS1)[C@@H](S)c1cc(S)ccn1

{"conformer": "1", "shape": "O1-C2-C3-C4 -129°; O1-C2-C8-S9 -64°; C2-C8-S9-H23 51°; C2-C8-C10-C11 -129°; C11-C12-S13-H25 2°", "energy_above_the_lowest_ev": 0.000}
{"conformer": "2", "shape": "O1-C2-C3-C4 19°; O1-C2-C8-S9 -105°; C2-C8-S9-H23 80°; C2-C8-C10-C11 92°; C11-C12-S13-H25 -180°", "energy_above_the_lowest_ev": 0.022}
{"conformer": "3", "shape": "O1-C2-C3-C4 30°; O1-C2-C8-S9 136°; C2-C8-S9-H23 88°; C2-C8-C10-C11 95°; C11-C12-S13-H25 -2°", "energy_above_the_lowest_ev": 0.031}
{"conformer": "4", "shape": "O1-C2-C3-C4 34°; O1-C2-C8-S9 132°; C2-C8-S9-H23 87°; C2-C8-C10-C11 96°; C11-C12-S13-H25 -179°", "energy_above_the_lowest_ev": 0.037}
{"conformer": "5", "shape": "O1-C2-C3-C4 -5°; O1-C2-C8-S9 -60°; C2-C8-S9-H23 51°; C2-C8-C10-C11 -43°; C11-C12-S13-H25 2°", "energy_above_the_lowest_ev": 0.048}